Electron affinities of radicals (computed, isolated molecules, 298.15 K, from a machine-learned potential, ±0.02 eV)

radical: anion; electron affinity (eV)
CC(C)c1ncc(C([NH])=O)cn1: CC(C)c1ncc(C([NH-])=O)cn1; 3.430